**Calculated conformers (isolated molecules, atoms numbered as in the SMILES, hydrogens last, machine-learned potential, ±0.004 eV)**

Cc1csnc1/C=N/[C@H]1O[C@H]1[Si](C)(C)C:

| conformer | shape | energy above the lowest (eV) |
| --- | --- | --- |
| 1 | N5-C6-C7-N8 -177°; C7-N8-C9-O10 145°; O10-C11-Si12-C13 -114° | 0.000 |
| 2 | N5-C6-C7-N8 -178°; C7-N8-C9-O10 18°; O10-C11-Si12-C13 -92° | 0.004 |
| 3 | N5-C6-C7-N8 -12°; C7-N8-C9-O10 145°; O10-C11-Si12-C13 5° | 0.196 |

Cc1csnc1/C=N/[C@H]1O[C@@H]1[Si](C)(C)C:

| conformer | shape | energy above the lowest (eV) |
| --- | --- | --- |
| 1 | N5-C6-C7-N8 180°; C7-N8-C9-O10 5°; O10-C11-Si12-C13 69° | 0.000 |
| 2 | N5-C6-C7-N8 -180°; C7-N8-C9-O10 145°; O10-C11-Si12-C13 68° | 0.033 |
| 3 | N5-C6-C7-N8 177°; C7-N8-C9-O10 -120°; O10-C11-Si12-C13 68° | 0.139 |
| 4 | N5-C6-C7-N8 7°; C7-N8-C9-O10 7°; O10-C11-Si12-C13 -50° | 0.176 |

Cc1csnc1/C=N\[C@H]1O[C@@H]1[Si](C)(C)C:

| conformer | shape | energy above the lowest (eV) |
| --- | --- | --- |
| 1 | N5-C6-C7-N8 14°; C7-N8-C9-O10 179°; O10-C11-Si12-C13 72° | 0.000 |
| 2 | N5-C6-C7-N8 9°; C7-N8-C9-O10 -178°; O10-C11-Si12-C13 -50° | 0.001 |

CS[C@H]1C[C@@]2(S)NCSC[C@@]2(P(C)C)CS1:

| conformer | shape | energy above the lowest (eV) |
| --- | --- | --- |
| 1 | C1-S2-C3-C4 169°; C4-C5-S6-H23 165°; C10-C11-P12-C13 138°; S2 on C3 equatorial; S6 on C5 axial; N7 on C5 equatorial; C10 on C11 axial; P12 on C11 equatorial; C4 on C5 axial; S6 on C5 equatorial; P12 on C11 axial; C15 on C11 equatorial | 0.000 |
| 2 | C1-S2-C3-C4 74°; C4-C5-S6-H23 47°; C10-C11-P12-C13 77°; S2 on C3 axial; S6 on C5 equatorial; N7 on C5 axial; C10 on C11 equatorial; P12 on C11 axial; C4 on C5 equatorial; S6 on C5 axial; P12 on C11 equatorial; C15 on C11 axial | 0.041 |
| 3 | C1-S2-C3-C4 -56°; C4-C5-S6-H23 64°; C10-C11-P12-C13 70° | 0.095 |
| 4 | C1-S2-C3-C4 85°; C4-C5-S6-H23 66°; C10-C11-P12-C13 70° | 0.123 |
| 5 | C1-S2-C3-C4 176°; C4-C5-S6-H23 64°; C10-C11-P12-C13 70° | 0.132 |

N#Cc1ccccc1Oc1cocn1:

| conformer | shape | energy above the lowest (eV) |
| --- | --- | --- |
| 1 | C7-C8-O9-C10 16°; C8-O9-C10-C11 -129° | 0.000 |
| 2 | C7-C8-O9-C10 131°; C8-O9-C10-C11 149° | 0.020 |
| 3 | C7-C8-O9-C10 -104°; C8-O9-C10-C11 4° | 0.068 |

COCC[C@H](C)c1nc(Br)[nH]c1F:

| conformer | shape | energy above the lowest (eV) |
| --- | --- | --- |
| 1 | C1-O2-C3-C4 -178°; O2-C3-C4-C5 59°; C3-C4-C5-C6 -179°; C4-C5-C7-N8 59° | 0.000 |
| 2 | C1-O2-C3-C4 -180°; O2-C3-C4-C5 -56°; C3-C4-C5-C6 -58°; C4-C5-C7-N8 61° | 0.045 |
| 3 | C1-O2-C3-C4 68°; O2-C3-C4-C5 53°; C3-C4-C5-C6 -179°; C4-C5-C7-N8 58° | 0.054 |
| 4 | C1-O2-C3-C4 177°; O2-C3-C4-C5 175°; C3-C4-C5-C6 -178°; C4-C5-C7-N8 56° | 0.056 |
| 5 | C1-O2-C3-C4 -73°; O2-C3-C4-C5 -63°; C3-C4-C5-C6 -168°; C4-C5-C7-N8 59° | 0.075 |